## Computed heats of reaction (isolated molecules, 298.15 K, machine-learned potential, ±0.8 kcal/mol)

{"reaction": "NCc1cc(N)cc(CN)c1 + methane, C = methylamine, CN + Cc1cc(N)cc(CN)c1", "delta_h_kcal_per_mol": 4.1, "gibbs_energy_of_reaction_kcal_per_mol": 1.6}
{"reaction": "NCc1cc(N)cc(CN)c1 + chlorine, ClCl = NCc1cc(N)cc(CN)c1Cl + hydrogen chloride, Cl", "delta_h_kcal_per_mol": -30.7, "gibbs_energy_of_reaction_kcal_per_mol": -29.4}
{"reaction": "NCc1cc(N)cc(CN)c1 + chlorine, ClCl = NCc1cc(N)c(Cl)c(CN)c1 + hydrogen chloride, Cl", "delta_h_kcal_per_mol": -31.5, "gibbs_energy_of_reaction_kcal_per_mol": -30.4}
{"reaction": "NCc1cc(N)cc(CN)c1 + nitric acid, O[N+](=O)[O-] = NCc1cc(N)cc(CN)c1[N+](=O)[O-] + water, O", "delta_h_kcal_per_mol": -30.1, "gibbs_energy_of_reaction_kcal_per_mol": -27.4}
{"reaction": "NCc1cc(N)cc(O)c1 + nitric acid, O[N+](=O)[O-] = NCc1cc(O)cc(N)c1[N+](=O)[O-] + water, O", "delta_h_kcal_per_mol": -30.4, "gibbs_energy_of_reaction_kcal_per_mol": -28.0}
{"reaction": "NCc1cc(N)cc(O)c1 + nitric acid, O[N+](=O)[O-] = NCc1cc(N)c([N+](=O)[O-])c(O)c1 + water, O", "delta_h_kcal_per_mol": -35.3, "gibbs_energy_of_reaction_kcal_per_mol": -33.7}
{"reaction": "NCc1cc(N)cc(O)c1 + methane, C = methylamine, CN + Cc1cc(N)cc(O)c1", "delta_h_kcal_per_mol": 4.2, "gibbs_energy_of_reaction_kcal_per_mol": 1.8}
{"reaction": "NCc1cc(N)cc(O)c1 + chlorine, ClCl = NCc1cc(N)c(Cl)c(O)c1 + hydrogen chloride, Cl", "delta_h_kcal_per_mol": -31.3, "gibbs_energy_of_reaction_kcal_per_mol": -30.5}
{"reaction": "NCc1cc(O)cc(Cc2ccccc2)c1 + nitric acid, O[N+](=O)[O-] = NCc1cc(Cc2ccccc2)cc(O)c1[N+](=O)[O-] + water, O", "delta_h_kcal_per_mol": -31.2, "gibbs_energy_of_reaction_kcal_per_mol": -28.6}
{"reaction": "NCc1cc(O)cc(Cc2ccccc2)c1 + chlorine, ClCl = NCc1cc(O)cc(Cc2ccccc2)c1Cl + hydrogen chloride, Cl", "delta_h_kcal_per_mol": -30.2, "gibbs_energy_of_reaction_kcal_per_mol": -29.3}
{"reaction": "NCc1cc(O)cc(Cc2ccccc2)c1 + nitric acid, O[N+](=O)[O-] = NCc1cc(O)c([N+](=O)[O-])c(Cc2ccccc2)c1 + water, O", "delta_h_kcal_per_mol": -31.0, "gibbs_energy_of_reaction_kcal_per_mol": -28.5}
{"reaction": "NCc1cc(O)cc(Cc2ccccc2)c1 + methane, C = methylamine, CN + Cc1cc(O)cc(Cc2ccccc2)c1", "delta_h_kcal_per_mol": 4.3, "gibbs_energy_of_reaction_kcal_per_mol": 1.7}
{"reaction": "NCc1cc(S)cc(C(F)(F)F)c1 + chlorine, ClCl = NC(Cl)c1cc(S)cc(C(F)(F)F)c1 + hydrogen chloride, Cl", "delta_h_kcal_per_mol": -33.3, "gibbs_energy_of_reaction_kcal_per_mol": -32.2}
{"reaction": "NCc1cc(S)cc(C(F)(F)F)c1 + methane, C = Cc1cc(S)cc(CN)c1 + fluoroform, FC(F)F", "delta_h_kcal_per_mol": 5.2, "gibbs_energy_of_reaction_kcal_per_mol": 2.6}
{"reaction": "NCc1cc(S)cc(C(F)(F)F)c1 + nitric acid, O[N+](=O)[O-] = NCc1cc(S)cc(C(F)(F)F)c1[N+](=O)[O-] + water, O", "delta_h_kcal_per_mol": -22.0, "gibbs_energy_of_reaction_kcal_per_mol": -20.1}
{"reaction": "NCc1cc(S)cc(C(F)(F)F)c1 + chlorine, ClCl = NCc1cc(S)cc(C(F)(F)F)c1Cl + hydrogen chloride, Cl", "delta_h_kcal_per_mol": -25.9, "gibbs_energy_of_reaction_kcal_per_mol": -25.0}
{"reaction": "NCc1cc(S)cc(C2CC2)c1 + chlorine, ClCl = NCc1cc(S)cc(C2(Cl)CC2)c1 + hydrogen chloride, Cl", "delta_h_kcal_per_mol": -28.4, "gibbs_energy_of_reaction_kcal_per_mol": -27.4}
{"reaction": "NCc1cc(S)cc(C2CC2)c1 + hydrogen, [H][H] = CCCc1cc(S)cc(CN)c1", "delta_h_kcal_per_mol": -35.9, "gibbs_energy_of_reaction_kcal_per_mol": -27.8}
{"reaction": "NCc1cc(S)cc(C2CC2)c1 + chlorine, ClCl = NCc1cc(S)cc(C2CC2Cl)c1 + hydrogen chloride, Cl", "delta_h_kcal_per_mol": -27.8, "gibbs_energy_of_reaction_kcal_per_mol": -27.1}
{"reaction": "NCc1cc(S)cc(C2CC2)c1 + nitric acid, O[N+](=O)[O-] = NCc1cc(S)c([N+](=O)[O-])c(C2CC2)c1 + water, O", "delta_h_kcal_per_mol": -26.7, "gibbs_energy_of_reaction_kcal_per_mol": -24.7}
{"reaction": "NCc1cc([N+](=O)[O-])cc(C(F)(F)F)c1 + nitric acid, O[N+](=O)[O-] = NCc1cc(C(F)(F)F)cc([N+](=O)[O-])c1[N+](=O)[O-] + water, O", "delta_h_kcal_per_mol": -17.9, "gibbs_energy_of_reaction_kcal_per_mol": -16.0}
{"reaction": "NCc1cc([N+](=O)[O-])cc(C(F)(F)F)c1 + chlorine, ClCl = NCc1cc(C(F)(F)F)cc([N+](=O)[O-])c1Cl + hydrogen chloride, Cl", "delta_h_kcal_per_mol": -22.1, "gibbs_energy_of_reaction_kcal_per_mol": -21.4}
{"reaction": "NCc1cc([N+](=O)[O-])cc(C(F)(F)F)c1 + nitric acid, O[N+](=O)[O-] = NCc1cc([N+](=O)[O-])c([N+](=O)[O-])c(C(F)(F)F)c1 + water, O", "delta_h_kcal_per_mol": -14.1, "gibbs_energy_of_reaction_kcal_per_mol": -12.3}
{"reaction": "NCc1cc([N+](=O)[O-])cc(C(F)(F)F)c1 + 3 hydrogen, [H][H] = NCc1cc(N)cc(C(F)(F)F)c1 + 2 water, O", "delta_h_kcal_per_mol": -111.4, "gibbs_energy_of_reaction_kcal_per_mol": -108.1}